Computed bond lengths and angles (isolated molecules, atoms numbered as in the SMILES, hydrogens last):

O=C(OC[N+](=O)[O-])c1cncs1

bond	length (Å)
O1=C2	1.200
C2-O3	1.368
O3-C4	1.386
C4-N5	1.513
N5=O6	1.218
N5-O7	1.213
C2-C8	1.458
C8:C9	1.370
C9:N10	1.364
N10:C11	1.307
C11:S12	1.712
S12:C8	1.714

angle	value (degrees)
O1-C2-O3	123.2
O1-C2-C8	125.9
O3-C2-C8	110.9
C2-O3-C4	114.4
O3-C4-N5	111.0
C4-N5-O6	114.2
C4-N5-O7	118.8
O6-N5-O7	127.0
C2-C8-C9	129.1
C2-C8-S12	120.9
C9-C8-S12	110.0
C8-C9-N10	115.5
C9-N10-C11	109.6
N10-C11-S12	116.2

O=C(OC[N+](=O)[O-])n1nnnc1Cl

bond	length (Å)
O1=C2	1.190
C2-O3	1.340
O3-C4	1.394
C4-N5	1.510
N5=O6	1.213
N5-O7	1.217
C2-N8	1.408
N8:N9	1.368
N9:N10	1.275
N10:N11	1.372
N11:C12	1.301
C12-Cl13	1.678
C12:N8	1.364

angle	value (degrees)
O1-C2-O3	126.9
O1-C2-N8	123.8
O3-C2-N8	109.3
C2-O3-C4	114.0
O3-C4-N5	110.5
C4-N5-O6	118.6
C4-N5-O7	114.1
O6-N5-O7	127.3
C2-N8-N9	123.1
C2-N8-C12	129.9
N9-N8-C12	107.0
N8-N9-N10	106.3
N9-N10-N11	111.9
N10-N11-C12	105.4

O=C(OCc1ccncn1)[C@@H]1CCCCOC1

bond	length (Å)
O1=C2	1.202
C2-O3	1.350
O3-C4	1.428
C4-C5	1.503
C5:C6	1.387
C6:C7	1.387
C7:N8	1.335
N8:C9	1.332
C9:N10	1.331
C2-C11	1.518
C11-C12	1.536
C12-C13	1.529
C13-C14	1.528
C14-C15	1.519
C15-O16	1.419
O16-C17	1.414
N10:C5	1.336
C17-C11	1.534

angle	value (degrees)
O1-C2-O3	123.3
O1-C2-C11	126.2
O3-C2-C11	110.6
C2-O3-C4	115.5
O3-C4-C5	113.6
C4-C5-C6	123.9
C4-C5-N10	114.1
C6-C5-N10	122.0
C5-C6-C7	116.3
C6-C7-N8	123.0
C7-N8-C9	115.3
N8-C9-N10	127.2
C9-N10-C5	116.3
C2-C11-C12	111.9